Conformers, calculated (gas phase, atoms numbered as in the SMILES, hydrogens last, ±0.1 kcal/mol)

**N#CCc1cccnc1C(F)(F)F**

| conformer | shape | ΔE (kcal/mol) |
| --- | --- | --- |
| 1 | C2-C3-C4-C5 8°; N8-C9-C10-F11 4° | 0.00 |
| 2 | C2-C3-C4-C5 -80°; N8-C9-C10-F11 -114° | 1.50 |

**N#CCc1cccnc1C(F)F**

| conformer | shape | ΔE (kcal/mol) |
| --- | --- | --- |
| 1 | C2-C3-C4-C5 2°; N8-C9-C10-F11 122° | 0.00 |
| 2 | C2-C3-C4-C5 -14°; N8-C9-C10-F11 -126° | 4.09 |

**N#CCc1cccnc1CO**

| conformer | shape | ΔE (kcal/mol) |
| --- | --- | --- |
| 1 | C2-C3-C4-C5 -105°; N8-C9-C10-O11 -1°; C9-C10-O11-H19 1°; hydrogen bond O11-H···N8 1.97 Å | 0.00 |
| 2 | C2-C3-C4-C5 -2°; N8-C9-C10-O11 111°; C9-C10-O11-H19 -66° | 0.61 |
| 3 | C2-C3-C4-C5 103°; N8-C9-C10-O11 112°; C9-C10-O11-H19 -67° | 1.25 |
| 4 | C2-C3-C4-C5 -15°; N8-C9-C10-O11 -124°; C9-C10-O11-H19 175° | 1.80 |
| 5 | C2-C3-C4-C5 -77°; N8-C9-C10-O11 128°; C9-C10-O11-H19 -171° | 3.60 |

**N#CCc1cccnc1S**

| conformer | shape | ΔE (kcal/mol) |
| --- | --- | --- |
| 1 | C2-C3-C4-C5 0°; N8-C9-S10-H16 0° | 0.00 |
| 2 | C2-C3-C4-C5 -101°; N8-C9-S10-H16 -5° | 1.65 |

**N#CCc1ncccc1-c1ccccc1**

| conformer | shape | ΔE (kcal/mol) |
| --- | --- | --- |
| 1 | C2-C3-C4-N5 86°; C8-C9-C10-C11 -124° | 0.00 |
| 2 | C2-C3-C4-N5 -66°; C8-C9-C10-C11 -119° | 1.66 |

**N#CCc1ncccc1-c1ccco1**

| conformer | shape | ΔE (kcal/mol) |
| --- | --- | --- |
| 1 | C2-C3-C4-N5 -95°; C8-C9-C10-C11 148° | 0.00 |
| 2 | C2-C3-C4-N5 123°; C8-C9-C10-C11 -35° | 0.53 |
| 3 | C2-C3-C4-N5 -20°; C8-C9-C10-C11 -155° | 2.00 |
| 4 | C2-C3-C4-N5 19°; C8-C9-C10-C11 -35° | 2.08 |